# Computed isomers of C8H14OSi (isolated molecules, 298.15 K, ±0.009 eV)

isomer: ΔH relative to the lowest isomer listed (eV)
C=C/C=C/C(=O)[Si](C)(C)C: 0.000
C=C/C=C\C(=O)[Si](C)(C)C: 0.120